Deprotonation enthalpies (calculated, isolated molecules, 298.15 K, ±2 kJ/mol)

**CC(=O)OCC(C)C=O**

ion formed,atom,deprotonation enthalpy (kJ/mol)
CC(=O)OC[C-](C)C=O,C,1478.1
[CH2-]C(=O)OCC(C)C=O,C,1522.9

**O=S1(=O)CCC=C1Cc1ccccc1**

ion formed,atom,deprotonation enthalpy (kJ/mol)
O=S1(=O)[CH-]CC=C1Cc1ccccc1,C,1550.5

**O=C(O)C1CC(C(=O)O)C(=O)O1**

ion formed,atom,deprotonation enthalpy (kJ/mol)
O=C([O-])C1CC(C(=O)O)C(=O)O1,O,1342.8
O=C(O)C1CC(C(=O)[O-])C(=O)O1,O,1362.5
O=C(O)[C-]1CC(C(=O)O)OC1=O,C,1375.4
O=C(O)[C-]1CC(C(=O)O)C(=O)O1,C,1464.3